**Bonds broken and formed, calculated (isolated molecules, 298.15 K, bond dissociation enthalpies in kJ/mol, ±1.9 kJ/mol)**

COCC=CC1CC1 + hydrogen ([H][H]) -> OCC=CC1CC1 + methane (C): ΔH -95 kJ/mol
  broken: O-C in COCC=CC1CC1 350, H-H in hydrogen ([H][H]) 435
  formed: O-H in OCC=CC1CC1 442, C-H in methane (C) 438

COCC=CF + chlorine (ClCl) -> hydrogen chloride (Cl) + FC=CCOCCl: ΔH -138 kJ/mol
  broken: H-C in COCC=CF 403, Cl-Cl in chlorine (ClCl) 242
  formed: H-Cl in hydrogen chloride (Cl) 431, C-Cl in FC=CCOCCl 352

COCC=CO + methane (C) -> CC=CCOC + water (O): ΔH -14 kJ/mol
  broken: C-O in COCC=CO 470, C-H in methane (C) 438
  formed: C-C in CC=CCOC 426, O-H in water (O) 496